**Effects of one substituent (calculated, gas phase, 298.15 K, ±0.5 kcal/mol)**

**Bond dissociation enthalpy**

substituent,molecule,product,bond dissociation enthalpy (kcal/mol)
methylsulfonyl,CC(CCl)S(C)(=O)=O,CC([CH]Cl)S(C)(=O)=O + [H],95.9
bromo,CC(Br)CCl,CC(Br)[CH]Cl + [H],96.3
dimethylamino,CC(CCl)N(C)C,CC([CH]Cl)N(C)C + [H],96.9
mercapto,CC(S)CCl,CC(S)[CH]Cl + [H],97.0
tert-butyl,CC(CCl)C(C)(C)C,CC([CH]Cl)C(C)(C)C + [H],97.1
isopropyl,CC(C)C(C)CCl,CC(C)C(C)[CH]Cl + [H],97.5
methoxy,COC(C)CCl,COC(C)[CH]Cl + [H],97.6
chloro,CC(Cl)CCl,CC(Cl)[CH]Cl + [H],97.7
ethyl,CCC(C)CCl,CCC(C)[CH]Cl + [H],97.7
H,CCCCl,CC[CH]Cl + [H],97.7
methylthio,CSC(C)CCl,CSC(C)[CH]Cl + [H],97.8
carbamoyl,CC(CCl)C(N)=O,CC([CH]Cl)C(N)=O + [H],97.8
phenyl,CC(CCl)c1ccccc1,CC([CH]Cl)c1ccccc1 + [H],97.9
azido,CC(CCl)N=[N+]=[N-],CC([CH]Cl)N=[N+]=[N-] + [H],97.9
nitro,CC(CCl)[N+](=O)[O-],CC([CH]Cl)[N+](=O)[O-] + [H],97.9
acetoxy,CC(=O)OC(C)CCl,CC(=O)OC(C)[CH]Cl + [H],97.9
acetyl,CC(=O)C(C)CCl,CC(=O)C(C)[CH]Cl + [H],97.9
methyl,CC(C)CCl,CC(C)[CH]Cl + [H],97.9
aminomethyl,CC(CN)CCl,CC([CH]Cl)CN + [H],98.0
formyl,CC(C=O)CCl,CC([CH]Cl)C=O + [H],98.1
diazomethyl,CC(C=[N+]=[N-])CCl,CC([CH]Cl)C=[N+]=[N-] + [H],98.1
vinyl,C=CC(C)CCl,C=CC(C)[CH]Cl + [H],98.2
cyclopropyl,CC(CCl)C1CC1,CC([CH]Cl)C1CC1 + [H],98.2
carboxy,CC(CCl)C(=O)O,CC([CH]Cl)C(=O)O + [H],98.3
methoxycarbonyl,COC(=O)C(C)CCl,COC(=O)C(C)[CH]Cl + [H],98.3
trifluoromethyl,CC(CCl)C(F)(F)F,CC([CH]Cl)C(F)(F)F + [H],98.4
benzyl,CC(CCl)Cc1ccccc1,CC([CH]Cl)Cc1ccccc1 + [H],98.4
sulfooxy,CC(CCl)OS(=O)(=O)O,CC([CH]Cl)OS(=O)(=O)O + [H],98.4
fluoro,CC(F)CCl,CC(F)[CH]Cl + [H],98.4
amino,CC(N)CCl,CC(N)[CH]Cl + [H],98.5
peroxycarboxy,CC(CCl)C(=O)OO,CC([CH]Cl)C(=O)OO + [H],98.5
cyano,CC(C#N)CCl,CC(C#N)[CH]Cl + [H],98.6
hydroxymethyl,CC(CO)CCl,CC([CH]Cl)CO + [H],98.7
ethynyl,C#CC(C)CCl,C#CC(C)[CH]Cl + [H],98.7
hydroxy,CC(O)CCl,CC(O)[CH]Cl + [H],99.4
acetamido,CC(=O)NC(C)CCl,CC(=O)NC(C)[CH]Cl + [H],99.4

**Deprotonation enthalpy**

substituent,molecule,product,deprotonation enthalpy (kcal/mol)
nitro,C=CCN(C)C(=O)C[N+](=O)[O-],C=CCN(C)C(=O)[CH-][N+](=O)[O-],338.3
4-nitrophenyl,C=CCN(C)C(=O)Cc1ccc([N+](=O)[O-])cc1,C=CCN(C)C(=O)[CH-]c1ccc([N+](=O)[O-])cc1,338.9
carboxy,C=CCN(C)C(=O)CC(=O)O,C=CCN(C)C(=O)[CH-]C(=O)O,339.9
formyl,C=CCN(C)C(=O)CC=O,C=CCN(C)C(=O)[CH-]C=O,343.4
cyano,C=CCN(C)C(=O)CC#N,C=CCN(C)C(=O)[CH-]C#N,345.4
methylsulfonyl,C=CCN(C)C(=O)CS(C)(=O)=O,C=CCN(C)C(=O)[CH-]S(C)(=O)=O,347.3
acetyl,C=CCN(C)C(=O)CC(C)=O,C=CCN(C)C(=O)[CH-]C(C)=O,348.0
carbamoyl,C=CCN(C)C(=O)CC(N)=O,C=CCN(C)C(=O)[CH-]C(N)=O,348.7
methoxycarbonyl,C=CCN(C)C(=O)CC(=O)OC,C=CCN(C)C(=O)[CH-]C(=O)OC,350.9
trifluoromethyl,C=CCN(C)C(=O)CC(F)(F)F,C=CCN(C)C(=O)[CH-]C(F)(F)F,355.1
phenyl,C=CCN(C)C(=O)Cc1ccccc1,C=CCN(C)C(=O)[CH-]c1ccccc1,356.8
ethynyl,C#CCC(=O)N(C)CC=C,C#C[CH-]C(=O)N(C)CC=C,357.2
vinyl,C=CCC(=O)N(C)CC=C,C=C[CH-]C(=O)N(C)CC=C,358.7
acetamido,C=CCN(C)C(=O)CNC(C)=O,C=CCN(C)C(=O)[CH-]NC(C)=O,361.3
methylthio,C=CCN(C)C(=O)CSC,C=CCN(C)C(=O)[CH-]SC,363.4
mercapto,C=CCN(C)C(=O)CS,C=CCN(C)C(=O)[CH-]S,363.9
bromo,C=CCN(C)C(=O)CBr,C=CCN(C)C(=O)[CH-]Br,364.6
chloro,C=CCN(C)C(=O)CCl,C=CCN(C)C(=O)[CH-]Cl,365.1
hydroxymethyl,C=CCN(C)C(=O)CCO,C=CCN(C)C(=O)[CH-]CO,366.3
acetoxy,C=CCN(C)C(=O)COC(C)=O,C=CCN(C)C(=O)[CH-]OC(C)=O,367.8
benzyl,C=CCN(C)C(=O)CCc1ccccc1,C=CCN(C)C(=O)[CH-]Cc1ccccc1,367.8
tert-butyl,C=CCN(C)C(=O)CC(C)(C)C,C=CCN(C)C(=O)[CH-]C(C)(C)C,369.2
aminomethyl,C=CCN(C)C(=O)CCN,C=CCN(C)C(=O)[CH-]CN,369.6
isopropyl,C=CCN(C)C(=O)CC(C)C,C=CCN(C)C(=O)[CH-]C(C)C,371.8
hydroxy,C=CCN(C)C(=O)CO,C=CCN(C)C(=O)[CH-]O,372.1
dimethylamino,C=CCN(C)C(=O)CN(C)C,C=CCN(C)C(=O)[CH-]N(C)C,372.3
fluoro,C=CCN(C)C(=O)CF,C=CCN(C)C(=O)[CH-]F,372.3
amino,C=CCN(C)C(=O)CN,C=CCN(C)C(=O)[CH-]N,372.7
cyclopropyl,C=CCN(C)C(=O)CC1CC1,C=CCN(C)C(=O)[CH-]C1CC1,372.8
ethyl,C=CCN(C)C(=O)CCC,C=CCN(C)C(=O)[CH-]CC,373.2
methoxy,C=CCN(C)C(=O)COC,C=CCN(C)C(=O)[CH-]OC,373.2
H,C=CCN(C)C(C)=O,C=CCN(C)C([CH2-])=O,374.8
methyl,C=CCN(C)C(=O)CC,C=CCN(C)C(=O)[CH-]C,375.1

**Proton affinity**

substituent,molecule,product,proton affinity (kcal/mol)
cyano,C#CN1CCN(C#N)CC1,C#C[NH+]1CCN(C#N)CC1,199.9
nitro,C#CN1CCN([N+](=O)[O-])CC1,C#C[NH+]1CCN([N+](=O)[O-])CC1,200.1
formyl,C#CN1CCN(C=O)CC1,C#C[NH+]1CCN(C=O)CC1,203.5
trifluoromethyl,C#CN1CCN(C(F)(F)F)CC1,C#C[NH+]1CCN(C(F)(F)F)CC1,203.8
fluoro,C#CN1CCN(F)CC1,C#C[NH+]1CCN(F)CC1,204.2
chloro,C#CN1CCN(Cl)CC1,C#C[NH+]1CCN(Cl)CC1,205.0
carboxy,C#CN1CCN(C(=O)O)CC1,C#C[NH+]1CCN(C(=O)O)CC1,205.8
bromo,C#CN1CCN(Br)CC1,C#C[NH+]1CCN(Br)CC1,205.9
acetyl,C#CN1CCN(C(C)=O)CC1,C#C[NH+]1CCN(C(C)=O)CC1,206.2
mercapto,C#CN1CCN(S)CC1,C#C[NH+]1CCN(S)CC1,207.7
methoxycarbonyl,C#CN1CCN(C(=O)OC)CC1,C#C[NH+]1CCN(C(=O)OC)CC1,207.9
acetoxy,C#CN1CCN(OC(C)=O)CC1,C#C[NH+]1CCN(OC(C)=O)CC1,208.1
vinyl,C#CN1CCN(C=C)CC1,C#C[NH+]1CCN(C=C)CC1,209.3
hydroxy,C#CN1CCN(O)CC1,C#C[NH+]1CCN(O)CC1,209.6
methylthio,C#CN1CCN(SC)CC1,C#C[NH+]1CCN(SC)CC1,209.6
amino,C#CN1CCN(N)CC1,C#C[NH+]1CCN(N)CC1,210.1
methoxy,C#CN1CCN(OC)CC1,C#C[NH+]1CCN(OC)CC1,210.6
phenyl,C#CN1CCN(c2ccccc2)CC1,C#C[NH+]1CCN(c2ccccc2)CC1,211.2
carbamoyl,C#CN1CCN(C(N)=O)CC1,C#C[NH+]1CCN(C(N)=O)CC1,211.5
methyl,C#CN1CCN(C)CC1,C#C[NH+]1CCN(C)CC1,211.9
H,C#CN1CCNCC1,C#C[NH+]1CCNCC1,212.3
dimethylamino,C#CN1CCN(N(C)C)CC1,C#C[NH+]1CCN(N(C)C)CC1,212.4
acetamido,C#CN1CCN(NC(C)=O)CC1,C#C[NH+]1CCN(NC(C)=O)CC1,212.5
cyclopropyl,C#CN1CCN(C2CC2)CC1,C#C[NH+]1CCN(C2CC2)CC1,212.7
benzyl,C#CN1CCN(Cc2ccccc2)CC1,C#C[NH+]1CCN(Cc2ccccc2)CC1,213.3
ethyl,C#CN1CCN(CC)CC1,C#C[NH+]1CCN(CC)CC1,213.4
isopropyl,C#CN1CCN(C(C)C)CC1,C#C[NH+]1CCN(C(C)C)CC1,214.5
tert-butyl,C#CN1CCN(C(C)(C)C)CC1,C#C[NH+]1CCN(C(C)(C)C)CC1,214.6
hydroxymethyl,C#CN1CCN(CO)CC1,C#C[NH+]1CCN(CO)CC1,215.2
aminomethyl,C#CN1CCN(CN)CC1,C#C[NH+]1CCN(CN)CC1,219.4